Computed conformers (isolated molecules, atoms numbered as in the SMILES, hydrogens last, machine-learned potential, ±0.1 kcal/mol)

C=CC[C@H]1CC[C@H](SC)CC1

| conformer | shape | energy above the lowest (kcal/mol) |
| --- | --- | --- |
| 1 | C1-C2-C3-C4 120°; C2-C3-C4-C5 174°; C6-C7-S8-C9 71°; C3 on C4 equatorial; S8 on C7 equatorial | 0.00 |
| 2 | C1-C2-C3-C4 114°; C2-C3-C4-C5 63°; C6-C7-S8-C9 67°; C3 on C4 equatorial; S8 on C7 equatorial | 0.48 |
| 3 | C1-C2-C3-C4 112°; C2-C3-C4-C5 63°; C6-C7-S8-C9 168°; C3 on C4 equatorial; S8 on C7 equatorial | 0.50 |
| 4 | C1-C2-C3-C4 120°; C2-C3-C4-C5 173°; C6-C7-S8-C9 -65°; C3 on C4 equatorial; S8 on C7 equatorial | 0.52 |
| 5 | C1-C2-C3-C4 115°; C2-C3-C4-C5 -63°; C6-C7-S8-C9 169°; C3 on C4 equatorial; S8 on C7 equatorial | 0.79 |

CS[C@@]1(/C=N/c2ncncn2)CCCN1

| conformer | shape | energy above the lowest (kcal/mol) |
| --- | --- | --- |
| 1 | C1-S2-C3-C4 66°; S2-C3-C4-N5 -119°; C4-N5-C6-N7 -46°; hydrogen bond N15-H···N5 2.17 Å | 0.00 |
| 2 | C1-S2-C3-C4 70°; S2-C3-C4-N5 -117°; C4-N5-C6-N7 46°; hydrogen bond N15-H···N5 2.18 Å | 0.23 |
| 3 | C1-S2-C3-C4 75°; S2-C3-C4-N5 -100°; C4-N5-C6-N7 45° | 0.44 |
| 4 | C1-S2-C3-C4 -69°; S2-C3-C4-N5 97°; C4-N5-C6-N7 135° | 1.95 |
| 5 | C1-S2-C3-C4 -67°; S2-C3-C4-N5 103°; C4-N5-C6-N7 52° | 2.10 |

CS[C@@]1(/C=N\c2ncncn2)CCCN1

| conformer | shape | energy above the lowest (kcal/mol) |
| --- | --- | --- |
| 1 | C1-S2-C3-C4 56°; S2-C3-C4-N5 -120°; C4-N5-C6-N7 96° | 0.00 |
| 2 | C1-S2-C3-C4 59°; S2-C3-C4-N5 -123°; C4-N5-C6-N7 86° | 0.11 |
| 3 | C1-S2-C3-C4 56°; S2-C3-C4-N5 38°; C4-N5-C6-N7 73° | 1.98 |
| 4 | C1-S2-C3-C4 -54°; S2-C3-C4-N5 -39°; C4-N5-C6-N7 118° | 2.39 |
| 5 | C1-S2-C3-C4 74°; S2-C3-C4-N5 -164°; C4-N5-C6-N7 95°; hydrogen bond N15-H···N7 2.30 Å | 3.04 |

COc1cc(N)cc(SC)c1

| conformer | shape | energy above the lowest (kcal/mol) |
| --- | --- | --- |
| 1 | C1-O2-C3-C4 0°; C4-C5-N6-H16 29°; C7-C8-S9-C10 -180° | 0.00 |
| 2 | C1-O2-C3-C4 -179°; C4-C5-N6-H16 26°; C7-C8-S9-C10 -114° | 1.00 |
| 3 | C1-O2-C3-C4 -180°; C4-C5-N6-H16 -27°; C7-C8-S9-C10 58° | 1.01 |
| 4 | C1-O2-C3-C4 0°; C4-C5-N6-H16 -30°; C7-C8-S9-C10 61° | 1.44 |

C#C[C@@]12CS[C@@H]3CC[C@@H](C(=O)O)CCN[C@@H]3[C@@H]1OCC[C@@H]2S

| conformer | shape | energy above the lowest (kcal/mol) |
| --- | --- | --- |
| 1 | C8-C9-C10-O11 95°; C9-C10-O12-H32 176°; C20-C21-S22-H45 176°; hydrogen bond N15-H···O18 2.00 Å | 0.00 |
| 2 | C8-C9-C10-O11 -111°; C9-C10-O12-H32 -179°; C20-C21-S22-H45 176°; hydrogen bond N15-H···O18 1.99 Å | 1.17 |
| 3 | C8-C9-C10-O11 23°; C9-C10-O12-H32 -178°; C20-C21-S22-H45 -48°; hydrogen bond N15-H···O18 1.99 Å | 1.38 |
| 4 | C8-C9-C10-O11 105°; C9-C10-O12-H32 178°; C20-C21-S22-H45 176° | 1.49 |
| 5 | C8-C9-C10-O11 97°; C9-C10-O12-H32 177°; C20-C21-S22-H45 62°; hydrogen bond N15-H···O18 2.01 Å | 2.11 |

C#C[C@@]12CS[C@@H]3CC[C@H](C(=O)O)CCN[C@H]3[C@@H]1OCC[C@@H]2S

| conformer | shape | energy above the lowest (kcal/mol) |
| --- | --- | --- |
| 1 | C8-C9-C10-O11 -25°; C9-C10-O12-H32 177°; C20-C21-S22-H45 176° | 0.00 |
| 2 | C8-C9-C10-O11 -130°; C9-C10-O12-H32 180°; C20-C21-S22-H45 175° | 1.84 |
| 3 | C8-C9-C10-O11 121°; C9-C10-O12-H32 -179°; C20-C21-S22-H45 58° | 2.38 |
| 4 | C8-C9-C10-O11 22°; C9-C10-O12-H32 -177°; C20-C21-S22-H45 176° | 2.99 |
| 5 | C8-C9-C10-O11 128°; C9-C10-O12-H32 -178°; C20-C21-S22-H45 176° | 3.13 |